Reaction enthalpies from bond strengths (computed, isolated molecules, 298.15 K, bond dissociation enthalpies in kJ/mol, machine-learned potential, ±2 kJ/mol)

CC(=O)Nc1oc(O)cc1S + S -> CC(=O)S + Nc1oc(O)cc1S
Broken: C-N in CC(=O)Nc1oc(O)cc1S 270.1, S-H in S 380.5
Formed: C-S in CC(=O)S 310.1, N-H in Nc1oc(O)cc1S 304.0
ΔH = 650.6 - 614.1 = 36.5 kJ/mol